**Calculated conformers (isolated molecules, atoms numbered as in the SMILES, hydrogens last, ±0.4 kJ/mol)**

CC(C)(C)/C=C/C=N\C1CCC1

conformer,shape,energy above the lowest (kJ/mol)
1,C1-C2-C5-C6 -1°; C5-C6-C7-N8 179°; C7-N8-C9-C10 178°,0.00
2,C1-C2-C5-C6 -121°; C5-C6-C7-N8 -180°; C7-N8-C9-C10 86°,5.32
3,C1-C2-C5-C6 -123°; C5-C6-C7-N8 179°; C7-N8-C9-C10 -81°,5.41
4,C1-C2-C5-C6 60°; C5-C6-C7-N8 179°; C7-N8-C9-C10 178°,13.69

CC(C)(C)/C=C\C=N\C1CCC1

conformer,shape,energy above the lowest (kJ/mol)
1,C1-C2-C5-C6 61°; C5-C6-C7-N8 -179°; C7-N8-C9-C10 130°,0.00
2,C1-C2-C5-C6 1°; C5-C6-C7-N8 -180°; C7-N8-C9-C10 128°,1.13

CC(C)(C)/C=C/C=N/[C@@H]1CO1

conformer,shape,energy above the lowest (kJ/mol)
1,C1-C2-C5-C6 1°; C5-C6-C7-N8 179°; C7-N8-C9-C10 77°,0.00
2,C1-C2-C5-C6 121°; C5-C6-C7-N8 -180°; C7-N8-C9-C10 -151°,5.60
3,C1-C2-C5-C6 122°; C5-C6-C7-N8 10°; C7-N8-C9-C10 80°,11.89
4,C1-C2-C5-C6 122°; C5-C6-C7-N8 1°; C7-N8-C9-C10 -152°,16.60

CC(C)(C)/C=C\C=N/[C@@H]1CO1

conformer,shape,energy above the lowest (kJ/mol)
1,C1-C2-C5-C6 177°; C5-C6-C7-N8 -180°; C7-N8-C9-C10 109°,0.00
2,C1-C2-C5-C6 0°; C5-C6-C7-N8 179°; C7-N8-C9-C10 109°,1.70
3,C1-C2-C5-C6 -64°; C5-C6-C7-N8 -176°; C7-N8-C9-C10 -125°,3.06
4,C1-C2-C5-C6 0°; C5-C6-C7-N8 -176°; C7-N8-C9-C10 -118°,4.51

CC(C)(C)/C=C\C=N\[C@@H]1CO1

conformer,shape,energy above the lowest (kJ/mol)
1,C1-C2-C5-C6 61°; C5-C6-C7-N8 180°; C7-N8-C9-C10 78°,0.00
2,C1-C2-C5-C6 122°; C5-C6-C7-N8 180°; C7-N8-C9-C10 78°,1.00
3,C1-C2-C5-C6 -62°; C5-C6-C7-N8 -180°; C7-N8-C9-C10 -151°,7.13
4,C1-C2-C5-C6 119°; C5-C6-C7-N8 -178°; C7-N8-C9-C10 -150°,7.69

CC(C)(C)/C=C/C=N/CCl

conformer,shape,energy above the lowest (kJ/mol)
1,C1-C2-C5-C6 121°; C5-C6-C7-N8 180°; C7-N8-C9-Cl10 112°,0.00
2,C1-C2-C5-C6 122°; C5-C6-C7-N8 -180°; C7-N8-C9-Cl10 179°,9.46
3,C1-C2-C5-C6 121°; C5-C6-C7-N8 -3°; C7-N8-C9-Cl10 -113°,10.97
4,C1-C2-C5-C6 0°; C5-C6-C7-N8 1°; C7-N8-C9-Cl10 -180°,20.98